# Vibrations (computed, gas phase, harmonic)

## O=C(O)CNC(=O)NC1CC1, C6H10N2O3

Harmonic vibrations (cm^-1): 38, 70, 94, 117, 138, 193, 260, 284, 344, 378, 410, 460, 514, 573, 583, 662, 774, 784, 788, 842, 850, 885, 893, 927, 969, 1025, 1054, 1064, 1091, 1141, 1164, 1208, 1213, 1251, 1265, 1316, 1356, 1388, 1407, 1450, 1462, 1468, 1476, 1513, 1587, 1717, 1832, 3070, 3136, 3150, 3160, 3161, 3243, 3258, 3401, 3631, 3657
Zero-point energy: 107.4 kcal/mol
Entropy at 298.15 K (vibrations below 60 cm^-1 counted as 60): 432.1 J/(mol K)
Rotational constants (GHz): 2.317, 0.577, 0.515

## O=C(O)CNC(=O)NF, C3H5FN2O3

Harmonic vibrations (cm^-1): 36, 67, 106, 118, 166, 261, 298, 364, 488, 526, 574, 629, 643, 657, 751, 849, 925, 1020, 1054, 1077, 1170, 1194, 1242, 1258, 1328, 1430, 1464, 1501, 1541, 1816, 1828, 3058, 3100, 3512, 3582, 3773
Zero-point energy: 62.0 kcal/mol
Entropy at 298.15 K (vibrations below 60 cm^-1 counted as 60): 401.0 J/(mol K)
Rotational constants (GHz): 5.243, 0.676, 0.605

## O=C(O)CNC(=O)NOC(F)(F)F, C4H5F3N2O4

Harmonic vibrations (cm^-1): 22, 44, 54, 59, 96, 122, 155, 224, 272, 283, 374, 429, 463, 476, 520, 538, 604, 624, 630, 653, 656, 712, 742, 826, 900, 908, 1021, 1029, 1105, 1176, 1209, 1248, 1253, 1254, 1275, 1305, 1341, 1445, 1452, 1501, 1575, 1784, 1824, 3060, 3095, 3560, 3632, 3773
Zero-point energy: 73.3 kcal/mol
Entropy at 298.15 K (vibrations below 60 cm^-1 counted as 60): 476.5 J/(mol K)
Rotational constants (GHz): 1.336, 0.412, 0.335